## Calculated conformers (gas phase, atoms numbered as in the SMILES, hydrogens last, ±0.1 kcal/mol)

### C[C@@H]1c2c(cccc2[Si](C)(C)CO[C@H](C#N)P(C)C)C[C@H]1C(F)F

conformer: shape, ΔE (kcal/mol)
1: C7-C8-Si9-C10 119°; C8-Si9-C12-O13 60°; Si9-C12-O13-C14 -88°; C12-O13-C14-C15 -67°; O13-C14-P17-C18 -54°, 0.00
2: C7-C8-Si9-C10 138°; C8-Si9-C12-O13 70°; Si9-C12-O13-C14 -81°; C12-O13-C14-C15 -66°; O13-C14-P17-C18 -51°, 0.26
3: C7-C8-Si9-C10 15°; C8-Si9-C12-O13 67°; Si9-C12-O13-C14 -83°; C12-O13-C14-C15 -65°; O13-C14-P17-C18 -171°, 0.77
4: C7-C8-Si9-C10 -164°; C8-Si9-C12-O13 -180°; Si9-C12-O13-C14 -180°; C12-O13-C14-C15 -65°; O13-C14-P17-C18 173°, 0.80
5: C7-C8-Si9-C10 -157°; C8-Si9-C12-O13 179°; Si9-C12-O13-C14 179°; C12-O13-C14-C15 -68°; O13-C14-P17-C18 53°, 1.74

### C[Si](C)(C)Cc1cccc2c(CN)n[nH]c12

1: C1-Si2-C5-C6 -179°; Si2-C5-C6-C7 90°; C10-C11-C12-N13 -52°; C11-C12-N13-H33 -64°, 0.00
2: C1-Si2-C5-C6 -66°; Si2-C5-C6-C7 -92°; C10-C11-C12-N13 -79°; C11-C12-N13-H33 58°, 0.02
3: C1-Si2-C5-C6 65°; Si2-C5-C6-C7 92°; C10-C11-C12-N13 -73°; C11-C12-N13-H33 58°, 0.03
4: C1-Si2-C5-C6 -179°; Si2-C5-C6-C7 90°; C10-C11-C12-N13 53°; C11-C12-N13-H33 -180°, 0.04
5: C1-Si2-C5-C6 -179°; Si2-C5-C6-C7 -90°; C10-C11-C12-N13 -169°; C11-C12-N13-H33 59°, 0.12

### CC#C[C@@H](C#N)CCC(=O)O

1: C3-C4-C7-C8 -180°; C4-C7-C8-C9 -68°; C7-C8-C9-O10 0°; C8-C9-O11-H20 180°, 0.00
2: C3-C4-C7-C8 57°; C4-C7-C8-C9 67°; C7-C8-C9-O10 0°; C8-C9-O11-H20 -180°, 0.09
3: C3-C4-C7-C8 -62°; C4-C7-C8-C9 179°; C7-C8-C9-O10 1°; C8-C9-O11-H20 -179°, 0.64
4: C3-C4-C7-C8 177°; C4-C7-C8-C9 -179°; C7-C8-C9-O10 -3°; C8-C9-O11-H20 179°, 1.25
5: C3-C4-C7-C8 61°; C4-C7-C8-C9 -180°; C7-C8-C9-O10 3°; C8-C9-O11-H20 -180°, 1.40

### C=C[C@@H](O/C=C/C(=O)OC)C(F)(F)F

1: C1-C2-C3-O4 -3°; C2-C3-O4-C5 -85°; C3-O4-C5-C6 6°; C5-C6-C7-O8 -1°; C6-C7-O9-C10 -180°, 0.00
2: C1-C2-C3-O4 5°; C2-C3-O4-C5 -147°; C3-O4-C5-C6 -174°; C5-C6-C7-O8 1°; C6-C7-O9-C10 179°, 0.83
3: C1-C2-C3-O4 130°; C2-C3-O4-C5 -150°; C3-O4-C5-C6 -172°; C5-C6-C7-O8 2°; C6-C7-O9-C10 180°, 1.05
4: C1-C2-C3-O4 5°; C2-C3-O4-C5 -143°; C3-O4-C5-C6 -7°; C5-C6-C7-O8 -1°; C6-C7-O9-C10 -180°, 1.15

### C#C[C@@H](CS)CCC=C

1: C2-C3-C4-S5 63°; C3-C4-S5-H14 -62°; C2-C3-C6-C7 61°; C3-C6-C7-C8 64°; C6-C7-C8-C9 -113°, 0.00
2: C2-C3-C4-S5 -170°; C3-C4-S5-H14 -77°; C2-C3-C6-C7 61°; C3-C6-C7-C8 178°; C6-C7-C8-C9 119°, 0.83
3: C2-C3-C4-S5 -66°; C3-C4-S5-H14 60°; C2-C3-C6-C7 -62°; C3-C6-C7-C8 174°; C6-C7-C8-C9 117°, 0.86
4: C2-C3-C4-S5 -172°; C3-C4-S5-H14 71°; C2-C3-C6-C7 64°; C3-C6-C7-C8 -178°; C6-C7-C8-C9 -117°, 0.88
5: C2-C3-C4-S5 -175°; C3-C4-S5-H14 -73°; C2-C3-C6-C7 -65°; C3-C6-C7-C8 175°; C6-C7-C8-C9 117°, 0.91

### CN(C)[C@@H](O)Cc1nnc(C(C)(C)C)n1C(F)(F)F

1: C1-N2-C4-O5 -57°; N2-C4-O5-H27 -171°; N2-C4-C6-C7 173°; C4-C6-C7-N8 10°; N9-C10-C11-C12 -129°; hydrogen bond O5-H···N8 2.06 Å, 0.00
2: C1-N2-C4-O5 -56°; N2-C4-O5-H27 -71°; N2-C4-C6-C7 41°; C4-C6-C7-N8 -112°; N9-C10-C11-C12 13°, 1.87
3: C1-N2-C4-O5 56°; N2-C4-O5-H27 69°; N2-C4-C6-C7 -61°; C4-C6-C7-N8 -35°; N9-C10-C11-C12 124°; hydrogen bond O5-H···N8 1.97 Å, 2.13
4: C1-N2-C4-O5 -60°; N2-C4-O5-H27 123°; N2-C4-C6-C7 180°; C4-C6-C7-N8 97°; N9-C10-C11-C12 104°, 2.69
5: C1-N2-C4-O5 -63°; N2-C4-O5-H27 -173°; N2-C4-C6-C7 176°; C4-C6-C7-N8 13°; N9-C10-C11-C12 -129°; hydrogen bond O5-H···N8 2.03 Å, 2.84